Calculated heats of reaction (isolated molecules, 298.15 K, ±0.02 to 0.06 eV)

reaction: reaction enthalpy (eV)
- C#CC1CC(Cl)C(=O)O1 + methane, C -> acetylene, C#C + CC1CC(Cl)C(=O)O1: 0.041
- C#CC1CC(Cl)C(=O)O1 + water, O -> C#CC1CC(O)C(=O)O1 + hydrogen chloride, Cl: 0.059
- C#CC1CC(Cl)C(=O)O1 -> C#CC1C=CC(=O)O1 + hydrogen chloride, Cl: 0.385
- C#CC1CC(Cl)C(=O)O1 + chlorine, ClCl -> C#CC1CC(Cl)(Cl)C(=O)O1 + hydrogen chloride, Cl: -1.066
- C#Cc1ccc(C(N)=O)nc1 + nitric acid, O[N+](=O)[O-] -> C#Cc1ccc(C(N)=O)nc1[N+](=O)[O-] + water, O: -1.037
- C#Cc1ccc(C(N)=O)nc1 + methane, C -> acetylene, C#C + Cc1ccc(C(N)=O)nc1: 0.304
- C#Cc1ccc(C(N)=O)nc1 + chlorine, ClCl -> C#Cc1ccc(C(N)=O)nc1Cl + hydrogen chloride, Cl: -1.269
- CSCN(C)N=O + hydrogen peroxide, OO -> CN(CS(C)=O)N=O + water, O: -2.214
- CSCN(C)N=O + chlorine, ClCl -> CSCN(CCl)N=O + hydrogen chloride, Cl: -1.181
- CSCN(C)N=O + chlorine, ClCl -> CSC(Cl)N(C)N=O + hydrogen chloride, Cl: -1.176
- O=C(Nc1ccc2cccnc2c1)c1ncc2c(n1)CCCC2 + water, O -> Nc1ccc2cccnc2c1 + O=C(O)c1ncc2c(n1)CCCC2: 0.234
- O=C(Nc1ccc2cccnc2c1)c1ncc2c(n1)CCCC2 + nitric acid, O[N+](=O)[O-] -> O=C(Nc1ccc2cccnc2c1[N+](=O)[O-])c1ncc2c(n1)CCCC2 + water, O: -1.069
- O=C(Nc1ccc2cccnc2c1)c1ncc2c(n1)CCCC2 + nitric acid, O[N+](=O)[O-] -> O=C(Nc1ccc2c([N+](=O)[O-])ccnc2c1)c1ncc2c(n1)CCCC2 + water, O: -1.104
- O=C(Nc1ccc2cccnc2c1)c1ncc2c(n1)CCCC2 + chlorine, ClCl -> O=C(Nc1ccc2cccnc2c1)c1ncc2c(n1)C(Cl)CCC2 + hydrogen chloride, Cl: -1.228
- CN(C)c1cc(Br)ccn1 + chlorine, ClCl -> CN(C)c1cc(Br)cc(Cl)n1 + hydrogen chloride, Cl: -1.346
- CN(C)c1cc(Br)ccn1 + hydrogen chloride, Cl -> CN(C)c1cc(Cl)ccn1 + hydrogen bromide, Br: 0.042
- CN(C)c1cc(Br)ccn1 + chlorine, ClCl -> CN(C)c1nccc(Br)c1Cl + hydrogen chloride, Cl: -0.985
- CN(C)c1cc(Br)ccn1 + nitric acid, O[N+](=O)[O-] -> CN(C)c1cc(Br)cc([N+](=O)[O-])n1 + water, O: -1.272
- COC(=O)C=CCF + methane, C -> CC=CCF + methyl formate, COC=O: 0.412
- COC(=O)C=CCF + hydrogen chloride, Cl -> COC(=O)C(Cl)CCF: -0.494
- COC(=O)C=CCF + water, O -> COC(=O)C(O)CCF: -0.481
- COC(=O)C=CCF + water, O -> methanol, CO + O=C(O)C=CCF: 0.221